Distorted molecules, computed positions (Å) and forces (eV/Å, ±0.009). Atoms in the order of the SMILES, hydrogens last

C#C[C@H](C=O)Cc1ccc(C(F)(F)F)cc1:

Energy above the relaxed shape: 0.55 eV

atom	x (Å)	y (Å)	z (Å)	Fx (eV/Å)	Fy (eV/Å)	Fz (eV/Å)
C1	1.83	-0.25	2.92	0.01	-0.01	-0.04
C2	2.16	-0.52	1.79	0.01	0.00	0.03
C3	2.57	-0.79	0.42	0.15	-0.01	0.05
C4	3.12	0.48	-0.23	-0.02	0.01	0.02
O5	3.04	0.71	-1.41	0.01	-0.01	-0.04
C6	1.48	-1.46	-0.44	1.28	-1.43	0.81
C7	0.20	-0.81	-0.36	-1.37	4.95	-5.26
C8	-0.79	-0.96	0.53	-0.36	-1.45	2.04
C9	-1.99	-0.26	0.53	-0.40	0.67	-0.52
C10	-2.24	0.68	-0.46	-0.24	-0.39	0.68
C11	-3.56	1.40	-0.45	-0.03	-0.02	0.07
F12	-4.57	0.57	-0.73	-0.01	0.00	-0.01
F13	-3.82	1.93	0.75	0.00	0.00	-0.02
F14	-3.60	2.40	-1.34	0.01	0.01	-0.01
C15	-1.30	0.93	-1.45	0.91	-0.35	-0.22
C16	-0.10	0.23	-1.44	0.10	-1.68	2.07
H17	1.53	-0.02	3.91	0.00	0.00	0.01
H18	3.43	-1.47	0.45	0.01	0.01	-0.01
H19	3.63	1.17	0.46	0.00	0.00	0.00
H20	1.87	-1.56	-1.45	-0.22	0.13	-0.01
H21	1.32	-2.47	-0.05	0.39	-0.23	0.01
H22	-0.59	-1.69	1.29	-0.34	-0.08	0.32
H23	-2.73	-0.45	1.29	0.04	-0.02	0.00
H24	-1.50	1.66	-2.22	0.02	-0.01	-0.02
H25	0.64	0.43	-2.21	0.07	-0.08	0.05

COC(=O)C/N=C(/C)OC:

Energy above the relaxed shape: 6.52 eV

atom	x (Å)	y (Å)	z (Å)	Fx (eV/Å)	Fy (eV/Å)	Fz (eV/Å)
C1	1.76	2.22	-2.31	2.43	10.14	3.34
O2	2.04	1.23	-1.61	0.86	-9.47	8.82
C3	0.89	0.33	-1.05	9.53	-0.58	0.57
O4	-0.13	0.56	-1.42	-8.64	1.61	-2.50
C5	1.39	-0.85	-0.18	6.65	0.74	-4.20
N6	0.53	-1.89	0.01	-7.36	2.11	5.63
C7	-0.49	-1.34	0.85	2.16	-1.85	-2.60
C8	-1.82	-2.25	1.13	3.85	1.61	3.38
O9	-0.30	0.05	1.36	-1.33	-4.42	0.62
C10	-1.55	0.61	1.93	4.06	5.88	-5.00
H11	1.02	3.05	-1.91	1.44	-1.34	-0.18
H12	2.81	2.62	-2.46	-1.70	0.58	-0.72
H13	1.35	1.88	-3.06	-4.27	-2.34	-9.17
H14	2.00	-0.32	0.60	-0.68	-1.07	-0.11
H15	2.22	-1.54	-0.91	-1.42	2.96	1.69
H16	-1.72	-3.26	0.71	0.20	0.58	-0.10
H17	-2.63	-1.68	0.78	-1.14	0.23	-0.09
H18	-1.74	-2.32	2.33	-0.90	-0.04	-2.73
H19	-1.18	1.68	2.43	-1.01	-2.72	-1.57
H20	-2.02	0.78	0.91	-0.67	0.38	1.97
H21	-2.09	0.17	2.63	-2.06	-3.01	2.94

C=C[C@H](C#N)OC(=O)CBr:

Energy above the relaxed shape: 0.16 eV

atom	x (Å)	y (Å)	z (Å)	Fx (eV/Å)	Fy (eV/Å)	Fz (eV/Å)
C1	2.77	-0.55	-0.90	-0.02	-0.07	0.02
C2	1.87	0.17	-0.25	-0.36	-3.76	-0.38
C3	0.64	-0.39	0.41	0.01	-0.11	-0.03
C4	0.51	-1.84	0.22	0.00	0.07	0.02
N5	0.43	-2.98	0.04	-0.01	-0.06	-0.01
O6	-0.49	0.27	-0.17	-0.01	0.02	0.00
C7	-1.59	0.32	0.61	0.02	-0.01	-0.01
O8	-1.66	-0.18	1.70	-0.01	0.00	0.01
C9	-2.69	1.08	-0.06	-0.03	0.01	0.01
Br10	-2.32	2.98	0.09	0.00	0.00	0.00
H11	2.68	-1.62	-1.01	0.01	0.00	0.00
H12	3.64	-0.07	-1.33	0.00	0.01	0.00
H13	1.96	1.16	-0.15	0.38	3.89	0.38
H14	0.65	-0.19	1.48	0.00	0.01	0.01
H15	-2.75	0.85	-1.12	0.00	0.00	-0.01
H16	-3.63	0.90	0.45	0.02	0.00	-0.01

O=C[C@H](S)/C=C/CC(=O)O:

Energy above the relaxed shape: 1.28 eV

atom	x (Å)	y (Å)	z (Å)	Fx (eV/Å)	Fy (eV/Å)	Fz (eV/Å)
O1	-2.47	2.02	-0.60	-0.02	-0.04	-0.02
C2	-2.77	0.87	-0.77	0.07	0.10	0.01
C3	-2.02	-0.30	-0.17	0.21	-0.21	-0.06
S4	-3.15	-0.98	1.10	0.08	0.00	-0.03
C5	-0.68	0.06	0.37	-4.90	3.96	2.29
C6	0.44	-0.43	0.18	2.93	-8.51	-6.43
C7	1.78	-0.24	0.58	1.76	1.65	1.80
C8	2.82	-0.09	-0.50	-0.18	-0.04	-0.39
O9	2.68	-0.39	-1.65	0.01	0.04	0.11
O10	3.96	0.42	0.00	-0.10	-0.04	0.07
H11	-3.66	0.59	-1.36	0.02	-0.02	0.03
H12	-1.95	-1.09	-0.91	0.05	-0.03	-0.01
H13	-3.20	0.13	1.84	0.00	0.01	0.00
H14	-0.64	0.91	1.04	-0.67	0.40	0.21
H15	0.39	-1.42	-0.66	0.17	2.56	2.16
H16	1.75	0.67	1.17	0.74	0.23	0.32
H17	2.15	-1.03	1.25	-0.16	-0.03	-0.05
H18	4.58	0.47	-0.75	-0.02	-0.02	0.00

NC(=O)[C@H](CO)CCO:

Energy above the relaxed shape: 0.55 eV

atom	x (Å)	y (Å)	z (Å)	Fx (eV/Å)	Fy (eV/Å)	Fz (eV/Å)
N1	2.19	-0.05	0.10	-3.99	2.91	0.43
C2	1.08	-0.65	0.59	1.59	-4.77	0.31
O3	1.15	-1.91	0.92	-0.69	3.92	-0.73
C4	-0.18	0.13	0.66	-1.29	1.34	1.75
C5	-1.07	-0.35	1.86	-0.25	-0.94	-1.99
O6	-1.58	-1.68	1.60	1.86	-0.08	0.17
C7	-1.01	0.16	-0.62	-0.19	-0.04	-0.77
C8	-0.18	0.57	-1.86	-1.10	0.72	1.31
O9	0.44	1.81	-1.51	0.67	0.34	-1.39
H10	2.97	-0.57	-0.02	2.52	-1.53	-0.50
H11	2.01	0.88	-0.30	0.74	-0.92	0.23
H12	0.07	1.17	0.94	0.14	-0.38	-0.37
H13	-1.94	0.29	1.95	0.18	0.06	0.08
H14	-0.47	-0.32	2.75	0.25	-0.02	0.71
H15	-0.73	-2.20	1.45	-1.39	0.73	0.21
H16	-1.89	0.84	-0.51	0.90	-0.45	0.05
H17	-1.42	-0.85	-0.78	0.02	0.04	-0.09
H18	0.55	-0.17	-2.10	0.56	-0.55	-0.18
H19	-0.84	0.73	-2.69	-0.21	-0.10	-0.36
H20	0.78	2.19	-2.35	-0.34	-0.30	1.13

CC#C/C=C/C=C/C=C\C(=O)OC:

Energy above the relaxed shape: 1.43 eV

atom	x (Å)	y (Å)	z (Å)	Fx (eV/Å)	Fy (eV/Å)	Fz (eV/Å)
C1	-1.31	5.66	2.89	-0.51	3.69	-1.83
C2	-1.12	4.29	2.68	0.57	-3.60	0.28
C3	-0.95	3.07	2.63	-0.28	3.02	-0.11
C4	-0.76	1.70	2.53	-0.26	-1.78	0.11
C5	-0.42	1.03	1.40	-0.74	1.17	-0.09
C6	-0.31	-0.37	1.26	-1.06	1.48	6.04
C7	0.11	-0.97	0.22	1.17	-1.92	-6.59
C8	0.22	-2.39	0.14	1.64	-1.73	-4.16
C9	0.60	-3.23	-0.92	-0.54	0.87	0.18
C10	0.88	-2.75	-2.33	-0.33	-1.22	3.88
O11	0.86	-1.63	-2.65	-0.38	4.44	-1.08
O12	1.19	-3.69	-3.13	0.18	-2.84	-1.68
C13	1.43	-3.31	-4.49	4.11	-1.73	0.08
H14	-0.42	6.30	2.61	-0.71	-0.95	0.51
H15	-2.09	6.08	2.15	0.88	-0.71	1.25
H16	-1.62	5.97	3.89	0.03	-0.34	-0.08
H17	-1.02	1.09	3.40	0.28	0.18	0.03
H18	-0.35	1.62	0.50	0.40	0.26	-0.40
H19	-0.44	-0.96	2.20	-0.07	0.41	-0.74
H20	0.24	-0.44	-0.76	0.10	-0.38	1.32
H21	0.06	-2.98	0.95	-0.68	-1.16	2.99
H22	0.65	-4.35	-0.81	-0.15	1.35	0.24
H23	1.75	-4.30	-4.96	-0.94	1.59	0.29
H24	2.36	-2.65	-4.53	-1.22	-0.59	0.13
H25	0.65	-2.79	-4.95	-1.50	0.50	-0.58